# Calculated reaction enthalpies from bond strengths (gas phase, 298.15 K, bond dissociation enthalpies in kJ/mol, machine-learned potential, ±2 kJ/mol)

Nc1ccc2ccc(S)nc2c1 + CCl → CS + Nc1ccc2ccc(Cl)nc2c1: ΔH 5.4 kJ/mol
  broken: S-C in Nc1ccc2ccc(S)nc2c1 353.7, C-Cl in CCl 349.7
  formed: S-C in CS 311.1, C-Cl in Nc1ccc2ccc(Cl)nc2c1 386.9